A distorted molecule, calculated positions (Å) and forces (eV/Å, ±0.009). Atoms in the order of the SMILES, hydrogens last

C=C[C@H](CF)N=O

Energy above the relaxed shape: 4.03 eV

Positions:
C1 1.27 -1.21 1.12
C2 0.74 -0.66 0.04
C3 -0.10 0.39 -0.04
C4 -1.45 0.48 -0.33
F5 -2.15 1.43 -0.30
N6 0.31 1.07 -1.41
O7 0.79 2.18 -1.18
H8 1.45 -0.39 1.81
H9 1.92 -2.12 1.25
H10 0.64 -1.52 -0.67
H11 0.23 1.20 0.54
H12 -2.07 -0.26 0.51
H13 -1.61 -0.06 -1.30

Forces:
C1 2.52 1.87 1.95
C2 0.17 -8.64 -1.39
C3 2.66 6.73 -1.69
C4 -2.38 -15.44 1.22
F5 -5.04 11.60 0.12
N6 2.09 2.38 0.21
O7 -0.75 -1.57 -1.01
H8 -0.09 -0.77 1.21
H9 -1.09 0.90 -0.61
H10 -0.20 1.37 -0.58
H11 0.15 0.80 1.86
H12 1.83 0.70 -1.82
H13 0.13 0.06 0.54